Geometry and vibrations, calculated (isolated molecules, Å, at the energy minimum)

COc1cccc(CCC2CC2)c1, C12H16O

29
COc1cccc(CCC2CC2)c1 C12H16O
H -2.9380 0.4808 0.1239
C -1.8795 0.7372 0.1980
C -0.5593 -2.6356 -0.9187
H 2.0463 -3.9905 1.9192
H -0.5717 4.1689 -1.7847
H 1.1971 3.7402 -1.8003
C -0.1087 2.2359 -0.8085
H -0.6561 3.7766 0.6858
O 1.8443 -1.9313 1.7743
H -1.7280 1.2214 1.1644
H 0.6623 1.4821 -0.8984
C 0.5297 -2.8281 -0.0667
H 1.1276 -3.7211 -0.1568
H 1.1146 3.3507 0.6863
C -1.5208 1.7268 -0.9159
C 2.6428 -3.0966 1.7286
C 0.0230 -0.7101 0.9795
C -1.0569 -0.5206 0.1306
H 0.2739 0.0285 1.7295
H -2.1894 -1.3679 -1.4912
C 0.8151 -1.8572 0.8866
H 3.1447 -3.1960 0.7647
C -1.3461 -1.5005 -0.8264
C 0.2302 3.5950 -1.3438
H -0.7865 -3.3913 -1.6577
H 3.3841 -2.9827 2.5124
H -2.2064 2.5774 -0.8719
C 0.1817 3.3605 0.1441
H -1.6702 1.2479 -1.8870

Frequencies (harmonic, cm-1): 25, 41, 66, 94, 143, 189, 216, 247, 276, 285, 337, 378, 446, 459, 485, 529, 579, 638, 709, 732, 762, 784, 795, 833, 873, 886, 890, 901, 945, 948, 981, 1012, 1021, 1045, 1048, 1074, 1094, 1114, 1139, 1153, 1183, 1183, 1192, 1199, 1204, 1221, 1231, 1276, 1295, 1327, 1351, 1356, 1366, 1432, 1473, 1475, 1486, 1490, 1498, 1506, 1519, 1519, 1527, 1634, 1662, 3021, 3021, 3037, 3064, 3087, 3088, 3137, 3144, 3156, 3164, 3175, 3186, 3194, 3224, 3224, 3238
Zero-point energy: 158.6 kcal/mol
Entropy at 298.15 K (vibrations below 60 cm^-1 counted as 60): 465.4 J/(mol K)
Rotational constants (GHz): 1.339, 0.437, 0.366

COc1cccc(CCS)c1, C9H12OS

23
COc1cccc(CCS)c1 C9H12OS
C 0.0230 -0.2872 0.6229
C -1.9339 -0.1386 -2.2193
H 0.5849 -1.9743 2.7280
H 0.1964 -1.1673 -2.0593
H -0.4081 -1.2568 0.8219
C 1.5239 -2.0432 2.1762
H -1.5263 0.6910 -2.7942
S -0.9575 -1.6288 -2.5558
H -0.7113 2.5833 -1.0269
C -0.1546 1.8725 -0.4303
H -2.7264 1.0637 -0.6425
H 2.7912 1.5610 1.2411
C -2.0286 0.2284 -0.7389
H -2.9232 -0.3647 -2.6152
H 1.3649 -2.6190 1.2627
C 1.2761 0.0591 1.1221
C 1.1003 2.2116 0.0705
H -2.4438 -0.6154 -0.1881
C -0.6980 0.6217 -0.1573
O 2.0443 -0.7597 1.8882
H 1.5192 3.1856 -0.1395
C 1.8181 1.3139 0.8427
H 2.2693 -2.5366 2.7907

Frequencies (harmonic, cm-1): 30, 64, 95, 146, 201, 219, 240, 270, 288, 369, 382, 461, 466, 527, 560, 630, 679, 709, 725, 774, 804, 870, 900, 918, 954, 988, 1012, 1015, 1044, 1084, 1102, 1168, 1178, 1183, 1200, 1222, 1241, 1302, 1311, 1339, 1357, 1366, 1468, 1473, 1485, 1494, 1507, 1517, 1533, 1644, 1650, 2699, 3021, 3036, 3063, 3089, 3094, 3120, 3157, 3174, 3194, 3210, 3212
Zero-point energy: 119.0 kcal/mol
Entropy at 298.15 K (vibrations below 60 cm^-1 counted as 60): 436.5 J/(mol K)
Rotational constants (GHz): 1.336, 0.634, 0.491